**Geometry, calculated (isolated molecules, Å, at the energy minimum)**

41
C14H21N3O3
H -2.2451 3.0146 0.8253
H 0.1926 1.8831 -0.0071
C 5.7169 -0.0540 -1.5287
H -3.3355 0.2895 2.9241
H -4.3284 1.3328 1.0360
H -1.2544 -1.4040 2.2527
H 0.2168 0.3233 2.0518
H -2.0822 0.5675 -2.4820
H -3.9729 -0.3568 0.6835
H 3.8323 -2.9568 -2.0054
H -1.0207 2.4449 1.9840
N -0.7911 1.6456 -0.0231
H -0.6714 -0.9298 -1.3833
C 0.0005 -0.3886 1.2420
O -0.4379 -1.6213 1.7769
H 5.3038 0.8661 -1.9349
O 4.7484 -1.0995 -1.5751
C -1.0972 0.2459 0.3650
H -1.8005 0.7224 3.2518
C 3.6153 -0.8871 -0.8636
C 1.2868 -0.6160 0.4997
H 0.7823 -2.6005 -0.2045
H 6.0353 0.1245 -0.5046
H 6.5466 -0.4018 -2.1339
C 2.6873 -1.9457 -0.9073
C 1.5105 -1.8030 -0.2140
H -3.1600 2.0064 -1.0606
H -4.5203 0.9513 -1.3794
N -2.3835 0.2286 2.5888
N 3.4364 0.2188 -0.1882
C -2.5845 0.0211 -1.6858
C 2.2799 0.3438 0.4932
H 2.1738 1.2538 1.0716
C -1.5991 2.1765 1.0940
C -1.5358 -0.6429 -0.7828
H -3.1689 -0.7661 -2.1645
C -3.5227 0.9859 -0.9416
C -2.2705 0.7945 1.2483
O 2.9600 -3.0704 -1.6130
C -3.6122 0.6675 0.5440
H -1.9309 -1.5641 -0.3493
SMILES: COc1ncc([C@H](O)[C@@]23CCCC[C@]2(N)CN3)cc1O

41
C14H21N3O3
H -1.1141 1.2606 1.1514
H 0.9410 -1.7019 4.7264
H 2.4825 1.0390 -0.0848
C -0.6727 2.9773 -0.1107
H -1.6464 -0.5420 -3.5489
N 1.0530 -3.0411 1.2976
H 1.1499 -5.3870 4.1868
C -0.9296 1.1881 -2.3313
C 1.0005 -2.6159 2.5338
N -2.3054 1.6223 -2.5703
H 1.0275 2.0586 -2.5003
O 1.6065 1.3652 -0.3063
H 2.0562 -5.0533 2.6835
H 0.0601 -0.6789 -3.0524
H -1.0053 -1.4829 -0.9981
C -0.0141 2.3488 -2.6150
C -0.3904 3.4362 -1.5738
O 1.0463 -3.4764 3.5760
C 1.1422 -4.8601 3.2394
H -1.3370 3.7142 0.3442
C 0.7959 0.2271 -0.5878
C -1.2824 1.5649 0.1185
H -2.5275 2.4670 -2.0642
H 0.2901 -5.1639 2.6365
H 1.0699 -2.4909 -0.6898
C 0.9112 -1.2574 2.8985
H -1.2623 3.9717 -1.9538
C -0.9207 -0.2870 -2.7795
H -2.9431 0.9058 -2.2452
C 0.8499 -0.3220 1.8951
H 0.2620 3.0231 0.4378
H -0.1613 2.7440 -3.6204
H 1.1886 -0.2767 -1.4749
C 0.8739 -0.7553 0.5587
N -1.3576 -0.6155 -1.3838
H 0.4071 4.1785 -1.5361
C 0.9978 -2.1120 0.3226
C -0.6774 0.6210 -0.8970
H -2.3615 1.5728 -0.0283
O 0.8938 -0.8944 4.2029
H 0.8027 0.7286 2.1432
SMILES: COc1ncc([C@H](O)[C@@]23CCCC[C@@]2(N)CN3)cc1O

38
C13H19N3O2S
C -2.3578 -0.1766 0.7195
H -2.8549 2.4457 -0.0804
H -2.2799 -1.1354 1.2305
H -0.2301 0.5273 2.2561
C -1.8762 -0.6654 -2.5692
H -3.3080 -1.2754 -0.7288
N -1.0141 3.2704 0.3693
N -3.1796 -0.2982 -0.4990
O -1.9465 -1.8624 -2.4319
H -1.3552 -0.2257 -3.4400
H 3.2195 -4.4876 -0.6792
C -2.4696 0.3341 -1.6048
C 2.8854 -2.3451 0.7667
H -0.4092 -0.5279 -0.0791
C -0.9904 0.3339 0.2617
H 2.6202 -0.0056 -1.3701
C -1.8790 2.5598 -0.5601
C -0.7750 2.4833 1.5722
C 2.5479 -0.5686 -0.4515
H -0.1374 3.5042 -0.0797
H 4.8007 -3.8626 -0.1783
H 1.8214 1.7670 1.7002
C -0.1840 1.0909 1.3170
H -0.1152 3.0479 2.2328
H 4.1139 -5.2957 0.6421
N 3.0756 -1.8471 -0.4091
S 2.0646 -1.3275 1.9097
H -2.0312 3.1757 -1.4473
H -3.1331 0.9772 -2.1981
C 1.2957 1.2098 0.9200
H -0.5073 1.3010 -1.6447
C -1.3570 1.1793 -0.9660
H 1.3913 1.7915 -0.0008
C 1.9681 -0.1005 0.6820
O 3.2560 -3.5568 1.1750
H -2.8271 0.5264 1.4113
C 3.8907 -4.3488 0.1647
H -1.7331 2.3875 2.0870
SMILES: COc1ncc(C[C@H]2CNC[C@H]3[C@@H]2CN[C@@H]3C=O)s1

39
C16H17FN2O3
F 1.9938 3.1196 -0.4092
C 0.8627 -0.3860 3.6319
C 0.1635 -0.2434 -2.0280
H -1.7226 -2.2923 -0.0980
H 1.3028 0.9725 -4.2355
C -2.4821 -0.8870 -1.5349
C 0.5599 -2.0997 2.1995
C 0.9647 -1.8841 -0.2835
H 0.3538 -0.0873 6.7891
C -1.4704 -1.5394 -0.8339
C 1.9611 0.9212 0.4567
C 0.3268 -0.6986 5.8945
H -3.5161 -1.1450 -1.3455
N 0.4890 -1.6456 3.4543
C -2.2031 0.0958 -2.4745
H 1.1563 2.1536 -2.9103
H -4.2625 0.4473 -2.9288
C -0.1404 -1.2212 -1.0777
O -0.6400 1.3899 -3.6289
O 0.8020 0.1507 4.8500
C 1.0117 -1.3482 1.1250
H -3.1689 0.6659 -4.3032
O 2.7205 0.5738 -0.4145
H 0.9698 -1.5683 6.0047
H -0.6875 -1.0314 5.6879
H 1.9213 -1.7331 -0.7774
H 0.4237 2.3958 0.6244
C -3.2823 0.8114 -3.2293
C 1.5147 2.3566 0.6236
H 1.8786 2.7460 1.5731
N 1.3114 0.4505 2.6939
H 1.1973 -0.0018 -2.2192
H 0.6635 2.5975 -4.5614
H 0.7812 -2.9585 -0.2305
C 0.7046 1.7925 -3.8356
H -3.2371 1.8853 -3.0503
H 0.2364 -3.1231 2.0474
C 1.3991 -0.0456 1.4628
C -0.8571 0.4138 -2.7089
SMILES: COc1ncc(Cc2ccc(C)c(OC)c2)c(C(=O)CF)n1

13
C4H4ClN3O
H 2.5418 -0.9219 2.1736
N -1.7901 -0.3443 -0.2756
H 0.8223 -0.5867 2.5268
N -0.6517 -0.5262 0.4079
H -0.6086 1.8230 -2.5419
C -1.7693 0.4724 -1.2986
Cl -3.2292 0.7025 -2.1742
C 1.5325 -0.9302 1.7795
C 0.4259 0.1326 0.0066
N 0.5145 0.9845 -1.0324
H 1.2522 -1.9284 1.4542
O 1.5641 -0.0307 0.6663
C -0.6042 1.1533 -1.6922
SMILES: COc1ncc(Cl)nn1

33
C13H16N2O2
C 1.4510 1.7001 -3.0507
C -2.0069 1.2643 -1.5145
H -3.2717 -0.1130 -0.4693
C 1.4842 2.5965 -0.8206
H -1.8293 0.3226 0.4270
C 1.2088 -0.5799 1.2480
N -0.0843 -1.3099 -0.8041
H -1.9852 -2.0693 -0.5365
N 1.2689 -1.1203 2.5472
C 0.1029 1.3855 -2.8985
H 1.7631 -2.7936 4.5765
H 3.1920 2.5513 -2.1252
C 0.4056 -2.0695 2.5060
H 1.9543 1.4757 -3.9807
H -0.3630 2.4939 0.2614
O 0.0179 -2.8988 3.4621
H -1.6876 -1.3588 -2.1098
C -0.5671 1.6600 -1.7063
H -2.5643 2.1169 -1.1216
C 2.1464 2.3043 -2.0100
H -0.4348 0.9175 -3.7137
H -2.4434 1.0212 -2.4858
H 1.8134 0.2543 0.9448
O -0.2223 -2.2597 1.3291
C 0.3185 -1.2813 0.5156
H 2.0161 3.0729 -0.0086
H 0.4377 -0.6308 -1.3388
H 0.4802 -1.6762 5.0719
H 0.2985 -3.4277 5.3825
C -1.5298 -1.2180 -1.0396
C 0.6894 -2.6782 4.7047
C 0.1409 2.2750 -0.6716
C -2.2002 0.0728 -0.5707
SMILES: COc1ncc(NCCCc2ccccc2)o1